Reaction energies, calculated (gas phase, 298.15 K, ±0.8 kcal/mol)

reaction                                                                                                       type                                                reaction enthalpy (kcal/mol)  ΔG (kcal/mol)  log10 K
C=Cc1nccc(Cc2ccccc2)n1 + Cl (hydrogen chloride) = ClCCc1nccc(Cc2ccccc2)n1                                      addition of hydrogen chloride to the C=C bond       -13.4                         -2.6           1.9
C=Cc1nccc(Cc2ccccc2)n1 + O[N+](=O)[O-] (nitric acid) = C=Cc1nccc(Cc2ccc([N+](=O)[O-])cc2)n1 + O (water)        nitration of the aromatic ring with nitric acid     -30.7                         -29.1          21.3
C=Cc1nccc(Cc2ccccc2)n1 + O (water) = CC(O)c1nccc(Cc2ccccc2)n1                                                  addition of water to the C=C bond                   -12.0                         -0.7           0.5
C=Cc1nccc(Cc2ccccc2)n1 + Br (hydrogen bromide) = CC(Br)c1nccc(Cc2ccccc2)n1                                     addition of hydrogen bromide to the C=C bond        -15.9                         -5.0           3.7
COC(=O)c1cccc2ccc(OC)cc12 + ClCl (chlorine) = COC(=O)c1cccc2ccc(OCCl)cc12 + Cl (hydrogen chloride)             chlorination of a saturated carbon                  -29.7                         -28.9          21.2
COC(=O)c1cccc2ccc(OC)cc12 + ClCl (chlorine) = COc1ccc2cccc(C(=O)OCCl)c2c1 + Cl (hydrogen chloride)             chlorination of a saturated carbon                  -28.5                         -27.5          20.2
COC(=O)c1cccc2ccc(OC)cc12 + ClCl (chlorine) = COC(=O)c1cc(Cl)cc2ccc(OC)cc12 + Cl (hydrogen chloride)           chlorination of the aromatic ring                   -29.0                         -28.5          20.9
COC(=O)c1cccc2ccc(OC)cc12 + O[N+](=O)[O-] (nitric acid) = COC(=O)c1c([N+](=O)[O-])ccc2ccc(OC)cc12 + O (water)  nitration of the aromatic ring with nitric acid     -25.8                         -24.1          17.7
C#Cc1ccc2ccc(C=O)cc2n1 + C#N (hydrogen cyanide) = C#Cc1ccc2ccc(C(O)C#N)cc2n1                                   addition of hydrogen cyanide to the carbonyl group  -8.1                          2.8            -2.0
C#Cc1ccc2ccc(C=O)cc2n1 + C (methane) = C#C (acetylene) + Cc1ccc2ccc(C=O)cc2n1                                  exchange of groups with methane                     4.1                           3.5            -2.6
C#Cc1ccc2ccc(C=O)cc2n1 + ClCl (chlorine) = C#Cc1ccc2ccc(C=O)c(Cl)c2n1 + Cl (hydrogen chloride)                 chlorination of the aromatic ring                   -25.1                         -24.6          18.0
C#Cc1ccc2ccc(C=O)cc2n1 + CN (methylamine) = C#Cc1ccc2ccc(C=NC)cc2n1 + O (water)                                imine formation with methylamine                    -5.8                          -4.5           3.3
Fc1nc[nH]n1 + ClCl (chlorine) = Fc1n[nH]c(Cl)n1 + Cl (hydrogen chloride)                                       chlorination of the aromatic ring                   -25.8                         -25.4          18.6
Fc1nc[nH]n1 + O[N+](=O)[O-] (nitric acid) = O=[N+]([O-])c1nc(F)n[nH]1 + O (water)                              nitration of the aromatic ring with nitric acid     -20.7                         -19.4          14.2
O=C(O)C=CCF + Cl (hydrogen chloride) = O=C(O)C(Cl)CCF                                                          addition of hydrogen chloride to the C=C bond       -10.9                         -0.3           0.2
O=C(O)C=CCF + C (methane) = C=CCF + CC(=O)O (acetic acid)                                                      exchange of groups with methane                     4.8                           2.4            -1.8
O=C(O)C=CCF + Br (hydrogen bromide) = O=C(O)C(Br)CCF                                                           addition of hydrogen bromide to the C=C bond        -13.5                         -2.8           2.0
O=C(O)C=CCF + C=CC=C (1,3-butadiene) = O=C(O)C1CC=CCC1CF                                                       Diels-Alder reaction with 1,3-butadiene             -39.4                         -24.6          18.0
CS(=O)(=O)C=CCO + C (methane) = CC=CS(C)(=O)=O + CO (methanol)                                                 exchange of groups with methane                     4.5                           2.5            -1.8
CS(=O)(=O)C=CCO + Br (hydrogen bromide) = CS(=O)(=O)CC(Br)CO                                                   addition of hydrogen bromide to the C=C bond        -19.6                         -7.6           5.6
CS(=O)(=O)C=CCO + Br (hydrogen bromide) = CS(=O)(=O)C(Br)CCO                                                   addition of hydrogen bromide to the C=C bond        -16.3                         -5.3           3.9
CS(=O)(=O)C=CCO + ClCl (chlorine) = CS(=O)(=O)C=CC(O)Cl + Cl (hydrogen chloride)                               chlorination of a saturated carbon                  -31.7                         -30.9          22.7
O=C(CCCO)C(O)c1ccc(Cl)cc1 = O=CCCC(=O)C(O)c1ccc(Cl)cc1 + [H][H] (hydrogen)                                     loss of hydrogen from the alcohol                   16.4                          7.4            -5.4
O=C(CCCO)C(O)c1ccc(Cl)cc1 + CO (methanol) = COC(O)(CCCO)C(O)c1ccc(Cl)cc1                                       addition of methanol to the carbonyl group          -5.5                          9.0            -6.6
O=C(CCCO)C(O)c1ccc(Cl)cc1 + [H][H] (hydrogen) = OCCCC(O)C(O)c1ccc(Cl)cc1                                       hydrogenation of the C=O bond                       -13.7                         -4.5           3.3
O=C(CCCO)C(O)c1ccc(Cl)cc1 = O=C(CCCO)C(=O)c1ccc(Cl)cc1 + [H][H] (hydrogen)                                     loss of hydrogen from the alcohol                   19.1                          10.1           -7.4
COP(=O)(OC)OCc1cccs1 + O (water) = COP(=O)(O)OC + OCc1cccs1 (2-hydroxymethylthiophene)                         hydrolysis of the phosphate                         3.1                           0.5            -0.4
COP(=O)(OC)OCc1cccs1 + C (methane) = COP(=O)(OC)OC (trimethyl phosphate) + Cc1cccs1 (2-methylthiophene)        exchange of groups with methane                     4.8                           1.5            -1.1
COP(=O)(OC)OCc1cccs1 + ClCl (chlorine) = COP(=O)(OC)OCc1cc(Cl)cs1 + Cl (hydrogen chloride)                     chlorination of the aromatic ring                   -26.4                         -25.6          18.8
COP(=O)(OC)OCc1cccs1 + ClCl (chlorine) = COP(=O)(OC)OC(Cl)c1cccs1 + Cl (hydrogen chloride)                     chlorination of a saturated carbon                  -28.0                         -27.6          20.2